Conformers, calculated (isolated molecules, atoms numbered as in the SMILES, hydrogens last, machine-learned potential, ±0.4 kJ/mol)

**O=[N+]([O-])[C@]12CNCN[C@@H]1[C@H]1CC[C@@]1(S)C[C@H]2OC(F)(F)F**

conformer,shape,energy above the lowest (kJ/mol)
1,O1-N2-C4-C5 -179°; C12-C13-S14-H34 -66°; C15-C16-O17-C18 -134°; C16-O17-C18-F19 64°; hydrogen bond N6-H···O3 2.23 Å,0.0
2,O1-N2-C4-C5 -89°; C12-C13-S14-H34 -163°; C15-C16-O17-C18 -101°; C16-O17-C18-F19 57°; hydrogen bond N8-H···O3 2.27 Å,0.4
3,O1-N2-C4-C5 -60°; C12-C13-S14-H34 -69°; C15-C16-O17-C18 -112°; C16-O17-C18-F19 -63°,5.2
4,O1-N2-C4-C5 -90°; C12-C13-S14-H34 -42°; C15-C16-O17-C18 -101°; C16-O17-C18-F19 177°; hydrogen bond N8-H···O3 2.26 Å,5.2
5,O1-N2-C4-C5 178°; C12-C13-S14-H34 62°; C15-C16-O17-C18 18°; C16-O17-C18-F19 -70°; hydrogen bond N6-H···O3 2.24 Å,14.2

**C=Cc1nnc(SC)nc1O**

conformer,shape,energy above the lowest (kJ/mol)
1,C1-C2-C3-N4 -180°; N5-C6-S7-C8 0°; N9-C10-O11-H18 0°,0.0
2,C1-C2-C3-N4 0°; N5-C6-S7-C8 0°; N9-C10-O11-H18 0°,0.7
3,C1-C2-C3-N4 180°; N5-C6-S7-C8 180°; N9-C10-O11-H18 0°,5.9
4,C1-C2-C3-N4 -3°; N5-C6-S7-C8 180°; N9-C10-O11-H18 0°,6.2

**C[S@](=O)CC(=O)/C=C\CCl**

conformer,shape,energy above the lowest (kJ/mol)
1,C1-S2-C4-C5 54°; S2-C4-C5-O6 -102°; C4-C5-C7-C8 158°; C7-C8-C9-Cl10 -140°,0.0
2,C1-S2-C4-C5 52°; S2-C4-C5-O6 -104°; C4-C5-C7-C8 161°; C7-C8-C9-Cl10 -143°,0.1
3,C1-S2-C4-C5 56°; S2-C4-C5-O6 -100°; C4-C5-C7-C8 157°; C7-C8-C9-Cl10 -134°,0.1
4,C1-S2-C4-C5 -180°; S2-C4-C5-O6 102°; C4-C5-C7-C8 -158°; C7-C8-C9-Cl10 136°,5.2

**NS(=O)(=O)[C@H]1OC[C@H]([C@@H](O)[C@]23CCS[C@H]2CCS3)O1**

conformer,shape,energy above the lowest (kJ/mol)
1,H20-N1-S2-O3 -145°; N1-S2-C5-O6 -178°; C7-C8-C9-O10 -46°; C8-C9-O10-H27 -55°; C8-C9-C11-C12 -65°,0.0
2,H20-N1-S2-O3 15°; N1-S2-C5-O6 61°; C7-C8-C9-O10 -45°; C8-C9-O10-H27 -55°; C8-C9-C11-C12 177°,0.7
3,H20-N1-S2-O3 -144°; N1-S2-C5-O6 -178°; C7-C8-C9-O10 54°; C8-C9-O10-H27 176°; C8-C9-C11-C12 66°,1.5
4,H20-N1-S2-O3 145°; N1-S2-C5-O6 -58°; C7-C8-C9-O10 54°; C8-C9-O10-H27 177°; C8-C9-C11-C12 67°,6.7
5,H20-N1-S2-O3 -136°; N1-S2-C5-O6 -61°; C7-C8-C9-O10 -53°; C8-C9-O10-H27 -55°; C8-C9-C11-C12 -69°,7.1

**NS(=O)(=O)[C@H]1OC[C@@H]([C@H](O)[C@@]23CCS[C@H]2CCS3)O1**

conformer,shape,energy above the lowest (kJ/mol)
1,H20-N1-S2-O3 173°; N1-S2-C5-O6 -172°; C7-C8-C9-O10 -62°; C8-C9-O10-H27 -163°; C8-C9-C11-C12 54°,0.0
2,H20-N1-S2-O3 -167°; N1-S2-C5-O6 -57°; C7-C8-C9-O10 46°; C8-C9-O10-H27 -176°; C8-C9-C11-C12 72°; hydrogen bond N1-H···O10 2.08 Å,12.2
3,H20-N1-S2-O3 18°; N1-S2-C5-O6 59°; C7-C8-C9-O10 -64°; C8-C9-O10-H27 -161°; C8-C9-C11-C12 54°,12.7

**c1nnnc2c1NCCCOC2**

conformer,shape,energy above the lowest (kJ/mol)
1,differs in other angles,0.0
2,differs in other angles,2.5
3,differs in other angles,5.7
4,differs in other angles,13.9